Computed heats of reaction (gas phase, 298.15 K, from a machine-learned potential, ±3 kJ/mol)

reaction                                                                       ΔH (kJ/mol)  ΔG (kJ/mol)
C=CC(=O)C1CO1 + CN ⇌ C=CC(=NC)C1CO1 + O                                        -1           3
C=CC(=O)C1CO1 + O ⇌ C=CC(=O)C(O)CO                                             -104         -59
C=CC(=O)C1CO1 + O ⇌ C=CC(O)(O)C1CO1                                            -25          25
C=CC(=O)C1CO1 + ClCl ⇌ C=CC(=O)C1(Cl)CO1 + Cl                                  -116         -113
C=CCC(=O)C1CO1 + C ⇌ C=CCC=O + CC1CO1                                          32           21
C=CCC(=O)C1CO1 + ClCl ⇌ C=CC(Cl)C(=O)C1CO1 + Cl                                -111         -109
C=CCC(=O)C1CO1 + C ⇌ C=CCC + O=CC1CO1                                          39           30
C=CCC(=O)C1CO1 + CO ⇌ C=CCC(O)(OC)C1CO1                                        -50          7
CC(=O)NC(=O)C1CO1 + ClCl ⇌ CC(=O)NC(=O)C1(Cl)CO1 + Cl                          -111         -108
CC(=O)NC(=O)C1CO1 + C ⇌ CC + O=CNC(=O)C1CO1                                    37           34
CC(=O)NC(=O)C1CO1 + ClCl ⇌ CC(=O)NC(=O)C1OC1Cl + Cl                            -120         -118
CC(=O)NC(=O)C1CO1 + O ⇌ CC(=O)O + NC(=O)C1CO1                                  -13          -21
CC(=O)OC(=O)C1CO1 + O ⇌ CC(=O)OC(=O)C(O)CO                                     -105         -60
CC(=O)OC(=O)C1CO1 + ClCl ⇌ CC(=O)OC(=O)C1(Cl)CO1 + Cl                          -109         -105
CC(=O)OC(=O)C1CO1 + C ⇌ CC(=O)OC=O + CC1CO1                                    14           4
CC(=O)OC(=O)C1CO1 + O ⇌ CC(=O)O + O=C(O)C1CO1                                  -41          -45
CC(C)C(=O)C1CO1 + O ⇌ CC(C)C(O)(O)C1CO1                                        -30          21
CC(C)C(=O)C1CO1 + C ⇌ CC(C)C=O + CC1CO1                                        31           21
CC(C)C(=O)C1CO1 + ClCl ⇌ CC(C)(Cl)C(=O)C1CO1 + Cl                              -122         -118
CC(C)C(=O)C1CO1 + CO ⇌ COC(O)(C(C)C)C1CO1                                      -43          15
CCC(=O)C1CO1 + C ⇌ CCC + O=CC1CO1                                              43           37
CCC(=O)C1CO1 + ClCl ⇌ O=C(CCCl)C1CO1 + Cl                                      -115         -114
CCC(=O)C1CO1 + C ⇌ CC1CO1 + CCC=O                                              31           23
CCC(=O)C1CO1 + O ⇌ CCC(O)(O)C1CO1                                              -29          22
CN(C)C(=O)C1CO1 + ClCl ⇌ CN(CCl)C(=O)C1CO1 + Cl                                -129         -126
CN(C)C(=O)C1CO1 + O ⇌ CNC + O=C(O)C1CO1                                        28           28
CN(C)C(=O)C1CO1 + C ⇌ CC1CO1 + CN(C)C=O                                        9            3
CN(C)C(=O)C1CO1 + O ⇌ CN(C)C(=O)C(O)CO                                         -113         -64
COc1ccc(C(=O)C2CO2)cc1 + ClCl ⇌ O=C(c1ccc(OCCl)cc1)C1CO1 + Cl                  -124         -120
COc1ccc(C(=O)C2CO2)cc1 + O ⇌ COc1ccc(C(O)(O)C2CO2)cc1                          -30          21
COc1ccc(C(=O)C2CO2)cc1 + C ⇌ COc1ccc(C)cc1 + O=CC1CO1                          40           28
COc1ccc(C(=O)C2CO2)cc1 + ClCl ⇌ COc1ccc(C(=O)C2CO2)cc1Cl + Cl                  -113         -110
CS(=O)(=O)C(=O)C1CO1 + C ⇌ CC1CO1 + CS(=O)(=O)C=O                              27           19
CS(=O)(=O)C(=O)C1CO1 + ClCl ⇌ CS(=O)(=O)C(=O)C1OC1Cl + Cl                      -120         -117
CS(=O)(=O)C(=O)C1CO1 + ClCl ⇌ O=C(C1CO1)S(=O)(=O)CCl + Cl                      -89          -85
CS(=O)(=O)C(=O)C1CO1 + O ⇌ CS(=O)(=O)C(=O)C(O)CO                               -108         -61
CSC(=O)C1CO1 + O ⇌ CSC(=O)C(O)CO                                               -101         -57
CSC(=O)C1CO1 + C ⇌ CC1CO1 + CSC=O                                              30           21
CSC(=O)C1CO1 + ClCl ⇌ CSC(=O)C1OC1Cl + Cl                                      -118         -118
CSC(=O)C1CO1 + ClCl ⇌ O=C(SCCl)C1CO1 + Cl                                      -97          -95
C[Si](C)(C)C(=O)C1CO1 + ClCl ⇌ C[Si](C)(C)C(=O)C1(Cl)CO1 + Cl                  -120         -119
C[Si](C)(C)C(=O)C1CO1 + NO ⇌ C[Si](C)(C)C(=NO)C1CO1 + O                        -74          -67
C[Si](C)(C)C(=O)C1CO1 + O ⇌ C[Si](C)(C)C(O)(O)C1CO1                            -31          18
C[Si](C)(C)C(=O)C1CO1 + C#N ⇌ C[Si](C)(C)C(O)(C#N)C1CO1                        -74          -26
Cc1ccc(C(=O)C2CO2)cc1 + O[N+](=O)[O-] ⇌ Cc1ccc(C(=O)C2CO2)cc1[N+](=O)[O-] + O  -111         -103
Cc1ccc(C(=O)C2CO2)cc1 + C#N ⇌ Cc1ccc(C(O)(C#N)C2CO2)cc1                        -45          3
Cc1ccc(C(=O)C2CO2)cc1 + ClCl ⇌ Cc1ccc(C(=O)C2CO2)cc1Cl + Cl                    -120         -116
Cc1ccc(C(=O)C2CO2)cc1 + C ⇌ Cc1ccc(C)cc1 + O=CC1CO1                            39           28